## Electron affinities of radicals, computed (gas phase, 298.15 K, from a machine-learned potential, ±0.5 kcal/mol)

radical	anion	electron affinity (kcal/mol)
[CH2]S(=O)(=O)c1cc(=O)cco1	[CH2-]S(=O)(=O)c1cc(=O)cco1	69.6
[CH2]S(=O)c1cc(=O)cco1	[CH2-]S(=O)c1cc(=O)cco1	57.1
[O]C(=O)c1cc(=O)cco1	O=C([O-])c1cc(=O)cco1	98.1